**Bond dissociation enthalpy by substituent, calculated (isolated molecules, 298.15 K, from a machine-learned potential, ±2 kJ/mol)**

substituent	molecule	product	bond dissociation enthalpy (kJ/mol)
hydroxy	CC#CCC(=O)N(C)CO	[CH2]N(CO)C(=O)CC#CC + [H]	389.8
H	CC#CCC(=O)N(C)C	[CH2]N(C)C(=O)CC#CC + [H]	391.4
2-hydroxyethyl	CC#CCC(=O)N(C)CCCO	[CH2]N(CCCO)C(=O)CC#CC + [H]	389.8
formyl	CC#CCC(=O)N(C)CC=O	[CH2]N(CC=O)C(=O)CC#CC + [H]	392.8
fluoro	CC#CCC(=O)N(C)CF	[CH2]N(CF)C(=O)CC#CC + [H]	404.2

substituent	molecule	product	bond dissociation enthalpy (kJ/mol)
ethyl	CCC(O)C(=O)OCSC	CC[C](O)C(=O)OCSC + [H]	348.3
isopropyl	CSCOC(=O)C(O)C(C)C	CSCOC(=O)[C](O)C(C)C + [H]	349.4
nitro	CSCOC(=O)C(O)[N+](=O)[O-]	CSCOC(=O)[C](O)[N+](=O)[O-] + [H]	381.4
carboxy	CSCOC(=O)C(O)C(=O)O	CSCOC(=O)[C](O)C(=O)O + [H]	324.6
dimethylamino	CSCOC(=O)C(O)N(C)C	CSCOC(=O)[C](O)N(C)C + [H]	341.7

substituent	molecule	product	bond dissociation enthalpy (kJ/mol)
carboxy	O=C(O)c1c[nH]c(-c2ccccc2)n1	O=C(O)c1[c][nH]c(-c2ccccc2)n1 + [H]	512.1
fluoro	Fc1c[nH]c(-c2ccccc2)n1	Fc1[c][nH]c(-c2ccccc2)n1 + [H]	512.3
carbamoyl	NC(=O)c1c[nH]c(-c2ccccc2)n1	NC(=O)c1[c][nH]c(-c2ccccc2)n1 + [H]	510.8
isopropyl	CC(C)c1c[nH]c(-c2ccccc2)n1	CC(C)c1[c][nH]c(-c2ccccc2)n1 + [H]	501.9
formyl	O=Cc1c[nH]c(-c2ccccc2)n1	O=Cc1[c][nH]c(-c2ccccc2)n1 + [H]	508.7